**Isomers, calculated (isolated molecules, 298.15 K)**

C8H15ClN4 (±0.01 eV):

isomer: ΔH relative to the lowest isomer listed (eV)
C[C@@H]([C@H](Cl)C(C)(C)C)n1ncnn1: 0.000
C[C@@H]([C@@H](Cl)C(C)(C)C)n1ncnn1: 0.007

C11H8O3 (±0.03 eV):

O=C1C=C(Cc2ccccc2)C(=O)O1: 0.923
CC(=O)c1cc(=O)c2ccccc2o1: 1.416
O=C(O)c1cocc1-c1ccccc1: 1.221
O=C(O)c1cc2ccccc2cc1O: 0.000
O=C(O)c1cccc2ccc(O)cc12: 0.247
C=Cc1cc2ccc(C(=O)O)cc2o1: 1.128

C7H16N4O2 (±0.02 eV):

CC(=O)NCNC(=O)NCN(C)C: 0.000
CC(=O)N[C@@H](C)O[C@@H]1NC[C@H]1NN: 2.383
CC(=O)N[C@@H](N)C(=O)NCN(C)C: 0.140
CC(=O)NCNC(=O)[C@@H](N)N(C)C: 0.186

C15H15NO (±0.012 eV):

Cc1ccc(/C=N\COc2ccccc2)cc1: 0.317
Cc1ccc(/C=N/COc2ccccc2)cc1: 0.000

C13H11F3O2 (±0.03 eV):

CC#CC[C@@H](C(=O)O)c1ccc(C(F)(F)F)cc1: 0.434
C=C(/C=C/C(=O)OC)c1ccc(C(F)(F)F)cc1: 0.235
OCCc1ccc(-c2ccc(C(F)(F)F)cc2)o1: 0.000

C9H16 (±0.008 eV):

C1CCC[C@@H]2C[C@H]2CC1: 0.276
C1CCC[C@H]2C[C@H]2CC1: 0.000